## Enthalpies of isomers, calculated (gas phase, 298.15 K, machine-learned potential, ±1 kJ/mol)

### C9H19F2N5S

isomer: ΔH relative to the lowest isomer listed (kJ/mol)
C[C@@H]1NCC[C@@H]2C(NN)(NN)CS[C@]12C(F)F: 0.0
C[C@@H]1NCC[C@H]2C(NN)(NN)CS[C@@]12C(F)F: 12.0
C[C@@H]1NCC[C@@H]2C(NN)(NN)CS[C@@]12C(F)F: 21.5
C[C@@H]1NCC[C@H]2C(NN)(NN)CS[C@]12C(F)F: 27.9

### C13H17N

C=C(C)[C@@H]1CC[C@@H](c2ccncc2)C1: 0.0
C=C(C)[C@@H]1CC[C@H](c2ccncc2)C1: 0.1

### C8H12O4S

CC(=O)C/C=C/C(=O)CS(C)(=O)=O: 0.0
CC(=O)C/C=C\C(=O)CS(C)(=O)=O: 0.1

### C6H6O3

O[C@@H]1O[C@@H]1c1ccco1: 0.0
O[C@@H]1O[C@H]1c1ccco1: 6.1

### C11H8N2O3

C#C/C=N\C(=O)Cc1ccc([N+](=O)[O-])cc1: 0.0
C#C/C=N/C(=O)Cc1ccc([N+](=O)[O-])cc1: 1.9

### C9H16O2

C[C@@H]1CC[C@@H](C(=O)O)[C@H](C)C1: 0.0
C[C@@H]1CC[C@@H](C(=O)O)[C@@H](C)C1: 6.7
C[C@@H]1CC[C@H](C(=O)O)[C@H](C)C1: 7.3
C[C@@H]1CC[C@H](C(=O)O)[C@@H](C)C1: 7.5